# Computed enthalpies of isomers (isolated molecules, 298.15 K)

## C11H15N3O2 (±0.3 kcal/mol)

isomer: enthalpy above the lowest of these (kcal/mol)
CC(=O)N[C@]12CCO[C@H]1CCc1[nH]cnc12: 0.0
CC(=O)N[C@]12CCO[C@@H]1CCc1[nH]cnc12: 10.3

## C9H6FNO (±0.5 kcal/mol)

O=Cc1c[nH]c2cc(F)ccc12: 0.0
O=Cc1ccc2c(F)c[nH]c2c1: 7.0
Fc1cc(-c2ccccc2)on1: 34.7
N#C[C@H]1O[C@@H]1c1ccc(F)cc1: 37.6

## C5H5N3O (±0.4 kcal/mol)

COc1cncn1C#N: 0.0
O/N=C/c1cnccn1: 8.3
C#Cn1cnc(NO)c1: 53.8